# Electron affinities of radicals, computed (gas phase, 298.15 K, ±0.5 kcal/mol)

| radical | anion | electron affinity (kcal/mol) |
| --- | --- | --- |
| [C]#CCS(=O)(=O)NCc1ccccc1 | [C-]#CCS(=O)(=O)NCc1ccccc1 | 89.3 |
| C#C[CH]S(=O)(=O)NCc1ccccc1 | C#C[CH-]S(=O)(=O)NCc1ccccc1 | 57.9 |
| C#CCS(=O)(=O)[N]Cc1ccccc1 | C#CCS(=O)(=O)[N-]Cc1ccccc1 | 76.6 |
| C=CC[N]S(=O)(=O)CC(C)(C)C | C=CC[N-]S(=O)(=O)CC(C)(C)C | 70.5 |
| C=CCNS(=O)(=O)[CH]C(C)(C)C | C=CCNS(=O)(=O)[CH-]C(C)(C)C | 47.9 |
| C=CC[N]S(=O)(=O)CC(C)C | C=CC[N-]S(=O)(=O)CC(C)C | 69.5 |
| C=CCNS(=O)(=O)[CH]C(C)C | C=CCNS(=O)(=O)[CH-]C(C)C | 47.2 |
| C=CC[N]S(=O)(=O)CC(F)(F)F | C=CC[N-]S(=O)(=O)CC(F)(F)F | 79.9 |
| C=CCNS(=O)(=O)[CH]C(F)(F)F | C=CCNS(=O)(=O)[CH-]C(F)(F)F | 71.4 |
| C=CC[N]S(=O)(=O)CC=O | C=CC[N-]S(=O)(=O)CC=O | 81.7 |
| C=CCNS(=O)(=O)[CH]C=O | C=CCNS(=O)(=O)[CH-]C=O | 74.9 |
| C=CC[N]S(=O)(=O)CCC | C=CC[N-]S(=O)(=O)CCC | 68.7 |
| C=CCNS(=O)(=O)[CH]CC | C=CCNS(=O)(=O)[CH-]CC | 46.8 |